# Reaction enthalpies from bond strengths (calculated, isolated molecules, 298.15 K, bond dissociation enthalpies in kJ/mol, from a machine-learned potential, ±1.8 kJ/mol)

CC1COO1 + hydrogen chloride (Cl) -> CC1OOC1Cl + hydrogen ([H][H]): ΔH 49.0 kJ/mol
  broken: C-H in CC1COO1 401.5, Cl-H in hydrogen chloride (Cl) 431.1
  formed: C-Cl in CC1OOC1Cl 348.2, H-H in hydrogen ([H][H]) 435.4